## Hydration of the carbonyl group with O by substituent, calculated (gas phase, 298.15 K, ±4 kJ/mol)

substituent: molecule | product | reaction enthalpy (kJ/mol)
4-(trifluoromethyl)phenyl: O=C(CC(F)(F)F)c1ccc(C(F)(F)F)cc1 | OC(O)(CC(F)(F)F)c1ccc(C(F)(F)F)cc1 | -24.1
carboxy: O=C(O)C(=O)CC(F)(F)F | O=C(O)C(O)(O)CC(F)(F)F | -35.8
cyanomethyl: N#CCC(=O)CC(F)(F)F | N#CCC(O)(O)CC(F)(F)F | -35.4
ethyl: CCC(=O)CC(F)(F)F | CCC(O)(O)CC(F)(F)F | -23.8
tert-butyl: CC(C)(C)C(=O)CC(F)(F)F | CC(C)(C)C(O)(O)CC(F)(F)F | -24.3
H: O=CCC(F)(F)F | OC(O)CC(F)(F)F | -35.8
2-hydroxyethyl: O=C(CCO)CC(F)(F)F | OCCC(O)(O)CC(F)(F)F | -29.1
fluoromethyl: O=C(CF)CC(F)(F)F | OC(O)(CF)CC(F)(F)F | -33.7